## Electron affinities of radicals (calculated, isolated molecules, 298.15 K, machine-learned potential, ±0.4 kcal/mol)

radical,anion,electron affinity (kcal/mol)
[O]Nc1cnsn1,[O-]Nc1cnsn1,35.0
O[N]c1cnsn1,O[N-]c1cnsn1,47.9